**Calculated electron affinities of radicals (isolated molecules, 298.15 K, machine-learned potential, ±1.9 kJ/mol)**

radical: anion, electron affinity (kJ/mol)
c1cc2c(s1)CCC[N]2: c1cc2c(s1)CCC[N-]2, 119
C1CC2SCNC2C[N]1: C1CC2SCNC2C[N-]1, 123
CCCCC[O]: CCCCC[O-], 176
CNC[S]: CNC[S-], 203
[CH2]C(=O)OPCB(O)O: [CH2-]C(=O)OPCB(O)O, 252
[S]C1COOO1: [S-]C1COOO1, 277
CSC(O)(C#N)C[S]: CSC(O)(C#N)C[S-], 296
CC(=O)OPCB([O])O: CC(=O)OPCB([O-])O, 323
CSC([O])(C#N)CS: CSC([O-])(C#N)CS, 340